Bond strengths (computed, isolated molecules, 298.15 K, machine-learned potential, ±2 kJ/mol)

**Nc1ccc(CO)cn1**

| bond | radicals formed | bond dissociation enthalpy (kJ/mol) |
| --- | --- | --- |
| C-O | [CH2]c1ccc(N)nc1 + [OH] | 340.3 |
| C-H | Nc1ccc([CH]O)cn1 + [H] | 352.4 |
| N-H | [NH]c1ccc(CO)cn1 + [H] | 397.8 |
| C-C | Nc1cc[c]cn1 + [CH2]O | 423.1 |
| C-N | [NH2] + OCc1cc[c]nc1 | 440.8 |
| O-H | Nc1ccc(C[O])cn1 + [H] | 442.2 |
| C-H | Nc1ccc(CO)[c]n1 + [H] | 449.6 |
| C-H | Nc1c[c]c(CO)cn1 + [H] | 471.5 |
| C-H | Nc1[c]cc(CO)cn1 + [H] | 471.8 |

**N#CN1C=CNC=C1**

| bond | radicals formed | bond dissociation enthalpy (kJ/mol) |
| --- | --- | --- |
| N-H | N#CN1C=C[N]C=C1 + [H] | 282.8 |
| C-N | [C]#N + C1=CNC=C[N]1 | 312.7 |
| C-H | N#CN1C=[C]NC=C1 + [H] | 440.7 |
| C-H | N#CN1[C]=CNC=C1 + [H] | 442.7 |

**O=Cc1cc(-c2cccs2)no1**

| bond | radicals formed | bond dissociation enthalpy (kJ/mol) |
| --- | --- | --- |
| C-H | O=[C]c1cc(-c2cccs2)no1 + [H] | 387.1 |
| C-C | [CH]=O + [c]1cc(-c2cccs2)no1 | 427.9 |
| C-H | O=Cc1cc(-c2[c]ccs2)no1 + [H] | 484.1 |
| C-H | O=Cc1cc(-c2c[c]cs2)no1 + [H] | 485.5 |
| C-H | O=Cc1cc(-c2cc[c]s2)no1 + [H] | 493.1 |
| C-H | O=Cc1[c]c(-c2cccs2)no1 + [H] | 511.8 |
| C-C | O=Cc1c[c]no1 + [c]1cccs1 | 540.0 |

**C=C(C)CC(=O)OC(C)Cc1ccccc1**

| bond | radicals formed | bond dissociation enthalpy (kJ/mol) |
| --- | --- | --- |
| C-C | C=C(C)CC(=O)O[CH]C + [CH2]c1ccccc1 | 331.0 |
| C-C | [CH2]C(=C)C + CC(Cc1ccccc1)O[C]=O | 337.8 |
| C-H | C=C(C)[CH]C(=O)OC(C)Cc1ccccc1 + [H] | 355.0 |
| C-H | [CH2]C(=C)CC(=O)OC(C)Cc1ccccc1 + [H] | 374.9 |
| C-C | C=C(C)CC(=O)O[CH]Cc1ccccc1 + [CH3] | 381.0 |
| C-H | C=C(C)CC(=O)OC(C)[CH]c1ccccc1 + [H] | 384.8 |
| C-O | C=C(C)CC([O])=O + C[CH]Cc1ccccc1 | 388.5 |
| C-C | C=[C]C + [CH2]C(=O)OC(C)Cc1ccccc1 | 400.1 |
| C-H | C=C(C)CC(=O)O[C](C)Cc1ccccc1 + [H] | 417.8 |
| C-C | C=[C]CC(=O)OC(C)Cc1ccccc1 + [CH3] | 426.3 |
| C-O | C=C(C)C[C]=O + CC([O])Cc1ccccc1 | 428.0 |
| C-H | [CH2]C(Cc1ccccc1)OC(=O)CC(=C)C + [H] | 431.1 |
| C-C | [CH2]C(C)OC(=O)CC(=C)C + [c]1ccccc1 | 442.4 |
| C-H | [CH]=C(C)CC(=O)OC(C)Cc1ccccc1 + [H] | 469.8 |
| C-H | C=C(C)CC(=O)OC(C)Cc1c[c]ccc1 + [H] | 470.8 |
| C-H | C=C(C)CC(=O)OC(C)Cc1cc[c]cc1 + [H] | 472.2 |
| C-H | C=C(C)CC(=O)OC(C)Cc1[c]cccc1 + [H] | 473.3 |

**O=Cc1cccc(OC[N+](=O)[O-])c1**

| bond | radicals formed | bond dissociation enthalpy (kJ/mol) |
| --- | --- | --- |
| C-N | [CH2]Oc1cccc(C=O)c1 + O=[N+][O-] | 239.7 |
| C-O | [O]c1cccc(C=O)c1 + [CH2][N+](=O)[O-] | 278.5 |
| C-H | O=[C]c1cccc(OC[N+](=O)[O-])c1 + [H] | 382.8 |
| C-H | O=Cc1cccc(O[CH][N+](=O)[O-])c1 + [H] | 401.5 |
| C-C | [CH]=O + O=[N+]([O-])COc1c[c]ccc1 | 414.8 |
| C-O | O=Cc1c[c]ccc1 + [O]C[N+](=O)[O-] | 423.4 |
| C-H | O=Cc1cc[c]c(OC[N+](=O)[O-])c1 + [H] | 474.3 |
| C-H | O=Cc1c[c]cc(OC[N+](=O)[O-])c1 + [H] | 474.6 |
| C-H | O=Cc1[c]ccc(OC[N+](=O)[O-])c1 + [H] | 479.3 |
| C-H | O=Cc1[c]c(OC[N+](=O)[O-])ccc1 + [H] | 480.8 |

**C=CC(=O)OCN(C)C**

| bond | radicals formed | bond dissociation enthalpy (kJ/mol) |
| --- | --- | --- |
| C-N | C=CC(=O)OC[N]C + [CH3] | 342.4 |
| C-N | [CH2]OC(=O)C=C + C[N]C | 348.7 |
| C-O | C=CC([O])=O + [CH2]N(C)C | 359.7 |
| C-H | [CH2]N(C)COC(=O)C=C + [H] | 394.2 |
| C-H | C=CC(=O)O[CH]N(C)C + [H] | 411.1 |
| C-O | C=C[C]=O + CN(C)C[O] | 416.7 |
| C-C | [CH]=C + CN(C)CO[C]=O | 430.2 |
| C-H | C=[C]C(=O)OCN(C)C + [H] | 469.2 |
| C-H | [CH]=CC(=O)OCN(C)C + [H] | 471.1 |

**CS(=O)Cc1cccs1**

| bond | radicals formed | bond dissociation enthalpy (kJ/mol) |
| --- | --- | --- |
| C-S | C[S]=O + [CH2]c1cccs1 | 168.0 |
| C-S | [CH3] + O=[S]Cc1cccs1 | 232.2 |
| C-H | CS(=O)[CH]c1cccs1 + [H] | 365.5 |
| C-H | [CH2]S(=O)Cc1cccs1 + [H] | 425.5 |
| C-C | [CH2]S(C)=O + [c]1cccs1 | 454.5 |
| C-H | CS(=O)Cc1c[c]cs1 + [H] | 483.1 |
| C-H | CS(=O)Cc1[c]ccs1 + [H] | 484.1 |
| C-H | CS(=O)Cc1cc[c]s1 + [H] | 492.8 |

**CNC(=O)C(N)OC(F)(F)F**

| bond | radicals formed | bond dissociation enthalpy (kJ/mol) |
| --- | --- | --- |
| C-O | CNC(=O)[CH]N + [O]C(F)(F)F | 354.9 |
| C-C | CN[C]=O + N[CH]OC(F)(F)F | 356.0 |
| C-N | CNC(=O)[CH]OC(F)(F)F + [NH2] | 359.0 |
| C-H | CNC(=O)[C](N)OC(F)(F)F + [H] | 364.8 |
| C-H | [CH2]NC(=O)C(N)OC(F)(F)F + [H] | 395.3 |
| C-N | [CH3] + [NH]C(=O)C(N)OC(F)(F)F | 413.9 |
| C-N | C[NH] + NC([C]=O)OC(F)(F)F | 421.2 |
| C-O | CNC(=O)C(N)[O] + F[C](F)F | 422.3 |
| N-H | CNC(=O)C([NH])OC(F)(F)F + [H] | 428.9 |
| N-H | C[N]C(=O)C(N)OC(F)(F)F + [H] | 456.7 |
| C-F | CNC(=O)C(N)O[C](F)F + [F] | 535.1 |